**Computed bonds broken and formed (isolated molecules, 298.15 K, bond dissociation enthalpies in kcal/mol, ±0.7 kcal/mol)**

O=C(OCC(F)(F)F)c1cccc(C(F)(F)F)c1 + [H][H] -> OCC(F)(F)F + O=Cc1cccc(C(F)(F)F)c1
Broken: O-C in O=C(OCC(F)(F)F)c1cccc(C(F)(F)F)c1 100.6, H-H in [H][H] 104.1
Formed: O-H in OCC(F)(F)F 107.5, C-H in O=Cc1cccc(C(F)(F)F)c1 91.3
ΔH = 204.7 - 198.8 = 5.9 kcal/mol